Geometry, computed (isolated molecules, Å, at the energy minimum)

C=Cc1ncc(Cl)cn1, C6H5ClN2

14
C=Cc1ncc(Cl)cn1 C6H5ClN2
C 1.3855 0.2566 1.0751
H -1.8067 -1.8234 1.3245
C -1.7097 -0.7698 -0.4922
H -2.1753 -0.5336 -1.4385
C -0.4181 -0.1136 -0.2598
C -2.2848 -1.5970 0.3828
H 1.5539 1.9410 -1.8355
H 1.9116 0.0736 2.0030
C 1.9196 1.1040 0.1123
C 1.1901 1.2923 -1.0497
N 0.2222 -0.3528 0.8948
Cl 3.4288 1.8908 0.3594
N 0.0207 0.6866 -1.2409
H -3.2378 -2.0546 0.1646

Rotational constants (GHz): 5.250, 0.738, 0.647

CC(C)(C)[C@H]1CCCCNC1, C10H21N

32
CC(C)(C)[C@H]1CCCCNC1 C10H21N
C -0.1118 -1.3076 0.4893
H 0.1160 -2.0348 -2.0528
H -1.7920 -0.1540 -0.1181
H 0.8846 -0.9565 3.8128
H -1.1123 1.3469 1.4278
C -0.5948 -1.2743 -2.3726
H 1.8690 -1.1376 2.3666
C 1.0002 0.7985 2.6113
H -1.0609 1.1581 -3.3982
H 0.1639 1.2440 3.1730
H -1.6031 -1.6445 -2.1757
H -2.3224 0.8056 -2.2150
H 0.9429 -1.4015 0.2216
H -0.4867 -1.1520 -3.4513
C 0.9381 -0.7125 2.7492
C -0.2284 -1.3701 2.0159
H -0.6192 -2.1748 0.0675
H 1.2995 1.4747 -1.4929
H 1.3564 2.1610 1.1598
N 0.9795 1.2271 1.2173
H -0.2621 -2.4187 2.3163
C -0.3632 1.2197 0.6354
H -1.1519 2.0917 -1.9129
C -0.7000 -0.0508 -0.1620
H 1.9245 1.1601 3.0640
H 1.3066 0.5109 -2.9709
H -0.4611 2.0892 -0.0130
C -1.2760 1.0932 -2.3306
H 1.7969 -0.2090 -1.4343
C 1.0981 0.4844 -1.8997
C -0.3538 0.0645 -1.6710
H -1.1765 -0.9308 2.3428

Rotational constants (GHz): 1.907, 0.743, 0.645

C/C=C(/O)COC(C)=O, C6H10O3

19
C/C=C(/O)COC(C)=O C6H10O3
H 1.8515 -0.2882 -0.1338
C -0.1548 1.8911 1.2656
O 0.4518 -0.2087 2.0767
C -0.3375 2.9980 0.2773
O -0.0005 -0.7248 -0.9471
H -1.3793 3.3193 0.2571
O 0.7355 -2.3873 0.3725
H -0.4685 2.0873 2.2839
C 0.8891 0.2034 -0.2723
C -0.8124 -2.8748 -1.4002
H -1.8426 -2.5333 -1.3260
H 0.2583 3.8692 0.5530
H -0.5115 -2.7942 -2.4422
H 0.9959 1.0225 -0.9714
H 0.7098 -1.0695 1.7203
C 0.3553 0.6763 1.0396
H -0.0666 2.7150 -0.7367
C 0.0591 -2.0003 -0.5545
H -0.7327 -3.9010 -1.0617

Rotational constants (GHz): 3.203, 0.941, 0.798

C/C=C(\O)COC(C)=O, C6H10O3

19
C/C=C(\O)COC(C)=O C6H10O3
O 1.0653 0.2164 -1.2665
C -3.1034 1.4395 0.0209
H 0.5136 0.1583 2.0199
C 1.0230 -0.2712 0.0053
H 0.5299 1.0215 -1.3001
H -3.4752 0.4487 -0.2326
H 1.8536 -3.2933 -0.7106
H 0.6972 1.6022 0.9925
H 2.3057 -1.8677 -1.6501
C -1.6070 1.4234 -0.0155
C 1.5997 -1.4358 0.3193
C 2.3186 -2.3082 -0.6569
H -3.4734 2.1678 -0.6908
C 0.3438 0.5720 1.0326
H 3.3567 -2.4581 -0.3590
H -3.4481 1.6758 1.0247
H 1.5312 -1.7554 1.3500
O -0.9286 2.0742 -0.7799
O -1.1028 0.5900 0.8968

Rotational constants (GHz): 3.859, 0.841, 0.781